Geometry (computed, gas phase, Å, at the energy minimum):

31
C11H16N2OSi
N -0.9669 2.0802 1.7502
H 2.4109 -0.8610 3.6173
H 1.1753 -2.9455 0.0551
O 1.4809 0.7340 -0.2217
H 2.8669 0.2634 2.3318
H 1.4841 0.6210 3.3696
H 2.2726 -3.1068 1.4211
C 1.8290 -2.3900 0.7280
C -0.6334 1.7041 -3.8155
C -0.5951 -1.7644 2.5287
H 1.2282 1.3946 -0.8769
H -1.5445 -0.7616 -0.1484
N -1.6694 2.5312 -3.6671
H -0.2953 -2.4568 3.3168
C 0.2998 0.2227 0.3866
H 2.6325 -1.9475 0.1395
C -1.0359 0.5973 -1.7221
H -0.1413 -1.2423 -1.1117
H -0.0571 1.8214 -4.7245
H 0.5667 0.0852 -3.0704
H -1.2415 -2.3106 1.8407
Si 0.9103 -1.0761 1.6740
C -2.3913 2.3942 -2.5512
H -1.1812 -0.9689 2.9909
C -0.6540 -0.3931 -0.6591
C -0.2800 0.7327 -2.8847
C -2.1190 1.4586 -1.5615
H -3.2305 3.0689 -2.4433
H -2.7402 1.4095 -0.6778
C 2.0224 -0.1787 2.8599
C -0.4028 1.2842 1.1255
SMILES: C[Si](C)(C)[C@](O)(C#N)Cc1ccncc1

26
C6H14BNO3Si
H -0.9553 1.9188 -1.1559
O -0.6725 -2.1145 0.1529
C 1.1056 -0.4222 -0.1059
O 0.0231 -0.2500 -2.9257
O -1.8698 -1.4329 -2.1470
H 1.8318 -0.8641 0.5855
H -0.5513 -0.0385 -3.6651
H -2.1355 -1.9846 -1.4045
H 0.3339 -0.2008 3.0389
H -0.8819 1.0705 3.0684
H -1.2573 -0.4831 2.3223
N 1.8997 -3.4481 -1.5765
H -2.0329 0.7610 -0.3703
H 2.2149 1.9548 1.7162
B -0.5826 -1.0442 -2.0134
H 1.7335 2.7128 0.1988
H -0.2018 -2.5263 0.8828
C -1.2889 1.5379 -0.1899
C 1.1860 -2.6072 -1.2250
C 0.2806 -1.5401 -0.7529
C -0.4722 0.2591 2.4646
H 1.6908 0.0624 -0.8918
H 0.8861 3.1116 1.6927
H -1.7881 2.3533 0.3364
C 1.3579 2.3004 1.1362
Si 0.1461 0.9138 0.8283
SMILES: C[Si](C)(C)C[C@](O)(C#N)B(O)O

34
C12H16N2O3Si
H -1.2433 -0.3032 2.7492
H 0.7223 -3.8034 2.1973
C 0.3535 -2.8393 2.5501
C 1.4788 -1.4748 0.0702
H -0.5261 -3.0248 3.1679
N -3.6895 0.1915 0.3817
C -0.4570 1.3462 -0.1706
C -0.8512 0.9797 -1.4543
C -0.5878 -0.0827 1.9028
O 1.6541 1.8338 -4.5769
C -1.4094 -2.4828 0.0818
H 1.1241 -2.4026 3.1872
C 0.7513 2.0210 0.0174
Si -0.0524 -1.7227 1.1112
C 1.1600 1.9163 -2.3276
C -2.6270 0.5366 0.6802
H 0.3107 0.3800 2.3217
H 2.5085 2.8286 -0.9417
H -1.1053 -3.4833 -0.2318
H -2.3424 -2.5728 0.6383
H -1.6178 -1.9056 -0.8192
H -1.8335 2.8382 1.4190
H -1.7945 0.4750 -1.6106
H 1.0444 2.3217 1.0131
H 2.2735 -0.9921 0.6415
O 3.0599 2.8273 -3.2606
H -0.3225 0.9844 -3.5498
C -0.0382 1.2605 -2.5470
N 2.0246 2.2157 -3.4775
O -1.4061 2.1325 1.9146
H 1.2843 -0.8668 -0.8138
H 1.8563 -2.4413 -0.2689
C -1.2724 0.9982 1.0672
C 1.5700 2.3110 -1.0621
SMILES: C[Si](C)(C)C[C@](O)(C#N)c1ccc([N+](=O)[O-])cc1